Reaction energies, calculated (gas phase, 298.15 K, ±2 kJ/mol):

| reaction | type | heat of reaction (kJ/mol) | Gibbs energy of reaction (kJ/mol) | log10 K |
| --- | --- | --- | --- | --- |
| NN1CCCC1=O + ClCl → NN1C(=O)CCC1Cl + Cl | chlorination of a saturated carbon | -139.4 | -138.3 | 24.2 |
| NN1CCCC1=O + ClCl → NN1CCC(Cl)C1=O + Cl | chlorination of a saturated carbon | -113.4 | -112.0 | 19.6 |
| O=C1CC(Br)CN1F + Cl → O=C1CC(Cl)CN1F + Br | exchange of bromine for chlorine | 7.5 | 7.4 | -1.3 |
| O=C1CC(Br)CN1F + ClCl → O=C1CC(Cl)(Br)CN1F + Cl | chlorination of a saturated carbon | -103.1 | -100.1 | 17.5 |
| O=C1CC(Br)CN1F + ClCl → O=C1CC(Br)C(Cl)N1F + Cl | chlorination of a saturated carbon | -123.9 | -121.2 | 21.2 |
| O=C1CC(Br)CN1F + N → NC1CC(=O)N(F)C1 + Br | exchange of bromine for amino | 9.4 | 12.0 | -2.1 |
| O=C1CC(Br)CN1O + Cl → O=C1CC(Cl)CN1O + Br | exchange of bromine for chlorine | 7.5 | 7.5 | -1.3 |
| O=C1CC(Br)CN1O + ClCl → O=C1CC(Br)C(Cl)N1O + Cl | chlorination of a saturated carbon | -129.5 | -127.2 | 22.3 |
| O=C1CC(Br)CN1O → O=C1C=CCN1O + Br | loss of hydrogen bromide | 59.4 | 15.5 | -2.7 |
| O=C1CC(Br)CN1O → O=C1CC=CN1O + Br | loss of hydrogen bromide | 66.2 | 19.9 | -3.5 |
| O=C1CC(Br)CN1S → O=C1CC=CN1S + Br | loss of hydrogen bromide | 68.0 | 20.1 | -3.5 |
| O=C1CC(Br)CN1S + N → NC1CC(=O)N(S)C1 + Br | exchange of bromine for amino | 13.0 | 15.5 | -2.7 |
| O=C1CC(Br)CN1S + ClCl → O=C1C(Cl)C(Br)CN1S + Cl | chlorination of a saturated carbon | -110.3 | -107.4 | 18.8 |
| O=C1CC(Br)CN1S + Cl → O=C1CC(Cl)CN1S + Br | exchange of bromine for chlorine | 7.6 | 7.6 | -1.3 |
| O=C1CC(CO)CN1F + ClCl → O=C1CC(Cl)(CO)CN1F + Cl | chlorination of a saturated carbon | -127.6 | -123.2 | 21.6 |
| O=C1CC(CO)CN1F + ClCl → O=C1C(Cl)C(CO)CN1F + Cl | chlorination of a saturated carbon | -110.0 | -107.9 | 18.9 |
| O=C1CC(CO)CN1F → C=C1CC(=O)N(F)C1 + O | loss of water | 37.9 | -8.9 | 1.6 |
| O=C1CC(CO)CN1F + C → CC1CC(=O)N(F)C1 + CO | exchange of groups with methane | 22.9 | 15.0 | -2.6 |
| O=C1CC(CO)CN1S → O=CC1CC(=O)N(S)C1 + [H][H] | loss of hydrogen from the alcohol | 74.2 | 38.9 | -6.8 |
| O=C1CC(CO)CN1S + ClCl → O=C1C(Cl)C(CO)CN1S + Cl | chlorination of a saturated carbon | -111.1 | -108.7 | 19.0 |
| O=C1CC(CO)CN1S + C → CC1CC(=O)N(S)C1 + CO | exchange of groups with methane | 19.2 | 12.5 | -2.2 |
| O=C1CC(CO)CN1S → C=C1CC(=O)N(S)C1 + O | loss of water | 37.5 | -10.0 | 1.7 |